Effects of one substituent, calculated (isolated molecules, 298.15 K, ±2 kJ/mol):

Addition of hydrogen cyanide to the carbonyl group with C#N

{"substituent": "cyclopropyl", "molecule": "C=C(C)CC(C=O)C1CC1", "product": "C=C(C)CC(C(O)C#N)C1CC1", "reaction_enthalpy_kj_per_mol": -61.5}
{"substituent": "trifluoromethoxy", "molecule": "C=C(C)CC(C=O)OC(F)(F)F", "product": "C=C(C)CC(OC(F)(F)F)C(O)C#N", "reaction_enthalpy_kj_per_mol": -63.7}
{"substituent": "4-pyridyl", "molecule": "C=C(C)CC(C=O)c1ccncc1", "product": "C=C(C)CC(c1ccncc1)C(O)C#N", "reaction_enthalpy_kj_per_mol": -61.6}
{"substituent": "H", "molecule": "C=C(C)CCC=O", "product": "C=C(C)CCC(O)C#N", "reaction_enthalpy_kj_per_mol": -61.1}
{"substituent": "propargyl", "molecule": "C#CCC(C=O)CC(=C)C", "product": "C#CCC(CC(=C)C)C(O)C#N", "reaction_enthalpy_kj_per_mol": -62.2}
{"substituent": "4-methylphenyl", "molecule": "C=C(C)CC(C=O)c1ccc(C)cc1", "product": "C=C(C)CC(c1ccc(C)cc1)C(O)C#N", "reaction_enthalpy_kj_per_mol": -58.7}

Proton affinity

{"substituent": "mercapto", "molecule": "O=C(NCS)OCS", "product": "[OH+]=C(NCS)OCS", "proton_affinity_kj_per_mol": 841.3}
{"substituent": "nitro", "molecule": "O=C(NCS)OC[N+](=O)[O-]", "product": "O=[N+]([O-])COC(=[OH+])NCS", "proton_affinity_kj_per_mol": 814.6}
{"substituent": "methyl", "molecule": "CCOC(=O)NCS", "product": "CCOC(=[OH+])NCS", "proton_affinity_kj_per_mol": 870.5}
{"substituent": "fluoro", "molecule": "O=C(NCS)OCF", "product": "[OH+]=C(NCS)OCF", "proton_affinity_kj_per_mol": 837.3}
{"substituent": "acetoxy", "molecule": "CC(=O)OCOC(=O)NCS", "product": "CC(=O)OCOC(=[OH+])NCS", "proton_affinity_kj_per_mol": 886.0}
{"substituent": "ethyl", "molecule": "CCCOC(=O)NCS", "product": "CCCOC(=[OH+])NCS", "proton_affinity_kj_per_mol": 872.9}
{"substituent": "ethynyl", "molecule": "C#CCOC(=O)NCS", "product": "C#CCOC(=[OH+])NCS", "proton_affinity_kj_per_mol": 860.7}
{"substituent": "trifluoromethyl", "molecule": "O=C(NCS)OCC(F)(F)F", "product": "[OH+]=C(NCS)OCC(F)(F)F", "proton_affinity_kj_per_mol": 832.9}
{"substituent": "cyano", "molecule": "N#CCOC(=O)NCS", "product": "N#CCOC(=[OH+])NCS", "proton_affinity_kj_per_mol": 827.4}
{"substituent": "carboxy", "molecule": "O=C(O)COC(=O)NCS", "product": "O=C(O)COC(=[OH+])NCS", "proton_affinity_kj_per_mol": 865.3}
{"substituent": "phenyl", "molecule": "O=C(NCS)OCc1ccccc1", "product": "[OH+]=C(NCS)OCc1ccccc1", "proton_affinity_kj_per_mol": 875.6}
{"substituent": "hydroxy", "molecule": "O=C(NCS)OCO", "product": "OCOC(=[OH+])NCS", "proton_affinity_kj_per_mol": 851.2}
{"substituent": "bromo", "molecule": "O=C(NCS)OCBr", "product": "[OH+]=C(NCS)OCBr", "proton_affinity_kj_per_mol": 841.2}
{"substituent": "methylthio", "molecule": "CSCOC(=O)NCS", "product": "CSCOC(=[OH+])NCS", "proton_affinity_kj_per_mol": 874.2}
{"substituent": "methoxy", "molecule": "COCOC(=O)NCS", "product": "COCOC(=[OH+])NCS", "proton_affinity_kj_per_mol": 873.3}
{"substituent": "amino", "molecule": "NCOC(=O)NCS", "product": "NCOC(=[OH+])NCS", "proton_affinity_kj_per_mol": 886.1}
{"substituent": "carbamoyl", "molecule": "NC(=O)COC(=O)NCS", "product": "NC(=O)COC(=[OH+])NCS", "proton_affinity_kj_per_mol": 901.6}
{"substituent": "vinyl", "molecule": "C=CCOC(=O)NCS", "product": "C=CCOC(=[OH+])NCS", "proton_affinity_kj_per_mol": 866.3}
{"substituent": "methylsulfonyl", "molecule": "CS(=O)(=O)COC(=O)NCS", "product": "CS(=O)(=O)COC(=[OH+])NCS", "proton_affinity_kj_per_mol": 858.5}
{"substituent": "formyl", "molecule": "O=CCOC(=O)NCS", "product": "O=CCOC(=[OH+])NCS", "proton_affinity_kj_per_mol": 859.8}
{"substituent": "cyclopropyl", "molecule": "O=C(NCS)OCC1CC1", "product": "[OH+]=C(NCS)OCC1CC1", "proton_affinity_kj_per_mol": 874.1}
{"substituent": "acetamido", "molecule": "CC(=O)NCOC(=O)NCS", "product": "CC(=O)NCOC(=[OH+])NCS", "proton_affinity_kj_per_mol": 915.7}
{"substituent": "isopropyl", "molecule": "CC(C)COC(=O)NCS", "product": "CC(C)COC(=[OH+])NCS", "proton_affinity_kj_per_mol": 873.8}
{"substituent": "acetyl", "molecule": "CC(=O)COC(=O)NCS", "product": "CC(=O)COC(=[OH+])NCS", "proton_affinity_kj_per_mol": 879.0}
{"substituent": "chloro", "molecule": "O=C(NCS)OCCl", "product": "[OH+]=C(NCS)OCCl", "proton_affinity_kj_per_mol": 838.9}
{"substituent": "H", "molecule": "COC(=O)NCS", "product": "COC(=[OH+])NCS", "proton_affinity_kj_per_mol": 861.5}
{"substituent": "hydroxymethyl", "molecule": "O=C(NCS)OCCO", "product": "OCCOC(=[OH+])NCS", "proton_affinity_kj_per_mol": 893.9}
{"substituent": "tert-butyl", "molecule": "CC(C)(C)COC(=O)NCS", "product": "CC(C)(C)COC(=[OH+])NCS", "proton_affinity_kj_per_mol": 865.6}
{"substituent": "methoxycarbonyl", "molecule": "COC(=O)COC(=O)NCS", "product": "COC(=O)COC(=[OH+])NCS", "proton_affinity_kj_per_mol": 882.3}
{"substituent": "benzyl", "molecule": "O=C(NCS)OCCc1ccccc1", "product": "[OH+]=C(NCS)OCCc1ccccc1", "proton_affinity_kj_per_mol": 885.6}